Proton affinities, calculated (isolated molecules, 298.15 K, from a machine-learned potential, ±2 kJ/mol):

**Cc1ccc(CC(C#N)CC=O)cc1**

{"ion_formed": "Cc1ccc(CC(C#[NH+])CC=O)cc1", "atom": "N", "proton_affinity_kj_per_mol": 826}
{"ion_formed": "Cc1ccc(CC(C#N)CC=[OH+])cc1", "atom": "O", "proton_affinity_kj_per_mol": 804}

**COC1CCC(CN)N1**

{"ion_formed": "COC1CCC(CN)[NH2+]1", "atom": "N", "proton_affinity_kj_per_mol": 977}
{"ion_formed": "COC1CCC(C[NH3+])N1", "atom": "N", "proton_affinity_kj_per_mol": 971}

**COCC(=O)c1cccc(C(C)C)c1**

{"ion_formed": "COCC(=[OH+])c1cccc(C(C)C)c1", "atom": "O", "proton_affinity_kj_per_mol": 904}

**N#Cc1ccc(CC(=O)C=CF)cc1**

{"ion_formed": "N#Cc1ccc(CC(=[OH+])C=CF)cc1", "atom": "O", "proton_affinity_kj_per_mol": 832}
{"ion_formed": "[NH+]#Cc1ccc(CC(=O)C=CF)cc1", "atom": "N", "proton_affinity_kj_per_mol": 825}